Computed geometry (gas phase, Å, at the energy minimum)

26
C11H11NO2Si
H 0.37 -0.01 1.79
C -0.50 0.32 1.24
C 2.36 -1.92 -1.14
Si -4.62 0.34 2.05
H -4.44 -0.04 3.46
H -1.13 0.13 -0.79
H -5.54 1.47 1.91
H 1.87 1.91 -1.23
C 3.21 0.28 -1.63
H 0.37 -2.00 -0.35
C 2.02 0.84 -1.20
C 0.99 0.03 -0.73
C 1.17 -1.36 -0.71
C -0.31 0.61 -0.24
C -1.66 0.44 1.90
H 4.01 0.91 -2.00
H -1.24 2.26 -0.35
O -2.98 1.50 0.23
O -0.32 2.00 -0.49
C 3.39 -1.10 -1.61
H -5.11 -0.83 1.28
H 2.50 -3.00 -1.13
H -1.70 0.19 2.95
C -2.94 0.85 1.27
C 4.62 -1.68 -2.06
N 5.61 -2.14 -2.43

Structure: N#Cc1ccc([C@H](O)/C=C\C(=O)[SiH3])cc1

32
C10H20OSi
H 2.22 1.08 1.04
H -1.38 0.72 -2.94
H 1.57 -1.11 2.45
H 2.40 -1.36 0.91
H -2.46 0.61 -0.01
C 1.30 0.49 0.96
H 0.77 -1.59 -1.35
H -1.76 1.66 1.22
H -0.36 4.27 -0.77
H -0.76 -3.49 2.58
O -0.86 -3.84 0.48
C 0.77 0.43 -0.49
H -0.85 -1.02 -1.00
H 0.57 0.95 1.63
H -1.64 2.46 -2.97
C 0.32 3.45 -0.54
H 1.21 -3.54 0.16
C 0.36 -3.14 0.72
C -0.23 -3.97 1.76
C -0.92 1.69 -2.70
H -2.72 2.34 -0.08
Si -0.45 1.79 -0.90
C 1.49 -0.96 1.37
H 1.62 0.53 -1.17
H -0.05 1.81 -3.34
C 0.18 -1.00 -0.64
C 0.27 -1.64 0.75
C -1.99 1.58 0.16
H 0.60 3.54 0.52
H 1.23 3.60 -1.13
H -0.61 -1.37 1.34
H 0.18 -4.95 1.97

Structure: C[Si](C)(C)[C@H]1CC[C@H]([C@H]2CO2)C1

18
C8H7F2N
C 0.48 0.17 0.29
H 0.19 -1.87 -1.62
H -2.92 0.35 0.22
F -2.59 2.90 0.40
H 0.07 -3.05 -0.28
C 0.74 1.53 0.43
C -1.59 2.01 0.37
C -0.85 -0.25 0.22
C -0.28 2.47 0.45
H -0.09 3.53 0.54
C -1.89 0.66 0.26
C 0.75 -2.54 -0.96
H -1.09 -1.30 0.17
H 1.77 1.87 0.51
H 2.54 -0.32 0.74
C 1.65 -0.74 0.26
N 1.80 -1.89 -0.25
F 1.31 -3.51 -1.76

Structure: FC/N=C\c1ccc(F)cc1

35
C13H14N2O3S3
C 1.04 4.39 0.96
H 1.53 2.32 0.64
S 0.79 -0.50 -2.94
C -0.03 -0.85 -1.47
C -1.26 -1.91 0.78
S -0.75 -4.50 0.16
H 2.09 4.70 0.95
H 0.93 -5.91 0.88
H 0.53 4.99 1.72
H 1.09 -4.29 1.61
H -0.90 2.88 2.16
O 0.08 1.86 -1.80
H -2.15 2.13 0.39
O -1.64 -4.72 1.27
H 0.96 4.13 -1.19
C -0.50 1.49 -0.80
H 1.59 -4.56 -0.09
H 1.45 2.77 2.33
C -0.09 -2.25 -1.31
C 0.97 2.92 1.36
C -0.71 -2.76 -0.15
H -1.62 0.13 1.34
C -0.59 0.03 -0.53
C -1.21 -0.52 0.59
C -1.13 2.46 0.21
H 0.41 5.71 -0.63
H 0.61 -3.97 -2.55
N -0.38 2.37 1.45
O -0.96 -5.18 -1.08
N 1.04 -2.10 -3.33
C 0.42 4.65 -0.40
S -1.32 4.14 -0.46
C 0.89 -4.84 0.70
C 0.55 -2.90 -2.42
H -1.74 -2.32 1.65

Structure: CS(=O)(=O)c1ccc(C(=O)[C@H]2NCCCS2)c2sncc12